**Reaction energies (calculated, gas phase, 298.15 K, from a machine-learned potential, ±3 kJ/mol)**

{"reaction": "CC(=O)NCNS(=O)(=O)CC#N + water, O ⇌ acetic acid, CC(=O)O + N#CCS(=O)(=O)NCN", "type": "hydrolysis of the C(=O)-N bond", "reaction_enthalpy_kj_per_mol": 29.0, "gibbs_energy_of_reaction_kj_per_mol": 21.4}